Geometry (calculated, isolated molecules, Å, at the energy minimum)

22
C8H11N3
C -0.765 -0.719 0.184
H -1.362 -2.779 0.226
C 0.068 1.659 0.145
H 1.851 -4.221 -0.517
H -1.313 3.905 -0.917
H -1.836 1.861 1.085
C 1.814 -1.667 -0.150
H -1.781 -0.376 0.318
N 1.072 2.444 0.199
H 0.725 3.403 0.261
C 0.759 -2.579 -0.040
N 1.007 -3.950 -0.041
C -0.534 -2.088 0.132
H -2.309 3.959 0.367
N -1.419 3.610 0.044
C 0.283 0.196 0.076
H 2.824 -2.035 -0.281
H 0.226 -4.519 -0.317
H -1.913 1.646 -0.654
C 1.578 -0.307 -0.091
C -1.368 2.159 0.145
H 2.393 0.398 -0.174

Structure: N=C(CN)c1ccc(N)cc1

12
C3H5NO3
O 1.245 2.290 -0.426
H -1.339 -2.562 0.380
O -0.736 -1.987 -0.092
C 0.405 1.554 0.295
H -0.345 -0.804 1.582
C -0.706 -0.733 0.553
H 1.555 1.714 -1.147
C 0.226 0.147 -0.220
H -1.689 -0.257 0.584
O -0.170 1.956 1.271
N 0.875 -0.176 -1.261
H 0.680 -1.142 -1.520

Structure: N=C(CO)C(=O)O

15
C4H7F2NO
C 0.225 -0.580 0.006
H 1.294 -2.097 1.315
H -1.377 -1.609 0.064
C -0.322 0.537 -0.850
H 1.766 0.499 0.984
H -1.166 1.663 0.830
H -0.723 0.142 -1.784
C 1.657 -0.450 0.445
F -2.525 0.497 -0.027
H 0.465 1.250 -1.094
H 2.285 -0.377 -0.450
O 2.066 -1.516 1.246
F -1.799 2.352 -0.923
C -1.430 1.293 -0.160
N -0.417 -1.604 0.397

Structure: N=C(CO)CC(F)F

16
C4H8N2O2
H 1.005 0.650 -1.809
O -0.852 1.515 -1.511
O 0.481 1.664 0.917
C -0.059 0.389 -1.780
C 0.242 0.528 1.305
H -0.336 0.018 -2.767
H -0.476 1.925 -0.718
C -0.229 -0.741 -0.779
H -0.915 -1.301 1.144
H 1.550 0.545 2.857
H 0.717 -0.959 2.643
N 0.061 -1.959 -1.011
C -0.740 -0.381 0.594
H -1.672 0.174 0.494
N 0.843 0.003 2.394
H 0.380 -2.071 -1.974

Structure: N=C(CO)CC(N)=O